Calculated bond strengths (gas phase, 298.15 K, some bonds left out, from a machine-learned potential, ±1.8 kJ/mol)

O=C=NCCF:

| bond | radicals formed | bond dissociation enthalpy (kJ/mol) |
| --- | --- | --- |
| C-N | [N]=C=O + [CH2]CF | 385.0 |
| C-C | [CH2]N=C=O + [CH2]F | 358.6 |
| C-F | [CH2]CN=C=O + [F] | 474.2 |
| C-H | O=C=N[CH]CF + [H] | 391.9 |
| C-H | O=C=NC[CH]F + [H] | 421.5 |

OC1=CC1:

| bond | radicals formed | bond dissociation enthalpy (kJ/mol) |
| --- | --- | --- |
| C-O | [OH] + [C]1=CC1 | 444.3 |
| C-H | OC1=[C]C1 + [H] | 470.2 |
| C-H | OC1=C[CH]1 + [H] | 402.5 |

Nc1nnn(CCO)n1:

| bond | radicals formed | bond dissociation enthalpy (kJ/mol) |
| --- | --- | --- |
| C-N | [NH2] + OCCn1n[c]nn1 | 486.0 |
| C-N | NC1=N[N]N=N1 + [CH2]CO | 364.7 |
| C-C | [CH2]n1nnc(N)n1 + [CH2]O | 346.0 |
| C-O | [CH2]Cn1nnc(N)n1 + [OH] | 406.2 |
| N-H | [NH]c1nnn(CCO)n1 + [H] | 408.2 |
| C-H | Nc1nnn([CH]CO)n1 + [H] | 393.5 |
| C-H | Nc1nnn(C[CH]O)n1 + [H] | 397.9 |
| O-H | Nc1nnn(CC[O])n1 + [H] | 451.8 |